# Reaction enthalpies from bond strengths, computed (isolated molecules, 298.15 K, bond dissociation enthalpies in kcal/mol, ±0.5 kcal/mol)

NCCOC(=O)NCF + hydrogen bromide (Br) -> NCCOC(=O)NCBr + hydrogen fluoride (F); broken C-F in NCCOC(=O)NCF 110.0, Br-H in hydrogen bromide (Br) 87.2; formed C-Br in NCCOC(=O)NCBr 65.4, F-H in hydrogen fluoride (F) 136.3; ΔH 197.2 - 201.7 = -4.5 kcal/mol

NS(=O)(=O)c1nnsn1 + methane (C) -> CS(N)(=O)=O + c1nnsn1; broken S-C in NS(=O)(=O)c1nnsn1 80.2, C-H in methane (C) 104.7; formed S-C in CS(N)(=O)=O 75.5, C-H in c1nnsn1 116.8; ΔH 184.9 - 192.3 = -7.4 kcal/mol